# Bonds broken and formed, computed (isolated molecules, 298.15 K, bond dissociation enthalpies in kcal/mol, from a machine-learned potential, ±0.7 kcal/mol)

C#Cc1cccc(S(=O)(=O)NCC(=O)OC)c1 + ClCl → COC(=O)CNS(=O)(=O)c1cccc(Cl)c1 + C#CCl; broken C-C in C#Cc1cccc(S(=O)(=O)NCC(=O)OC)c1 139.5, Cl-Cl in ClCl 57.8; formed C-Cl in COC(=O)CNS(=O)(=O)c1cccc(Cl)c1 94.7, C-Cl in C#CCl 109.6; ΔH 197.3 - 204.3 = -7.0 kcal/mol